## Isomers (calculated, isolated molecules, 298.15 K)

### C6H10O5S (±0.01 eV)

isomer	ΔH relative to the lowest isomer listed (eV)
CS(=O)(=O)[C@H]1C[C@H](CO)C(=O)O1	0.000
CS(=O)(=O)[C@H]1C[C@@H](CO)C(=O)O1	0.088

### C6H12O2 (±0.016 eV)

isomer	ΔH relative to the lowest isomer listed (eV)
CCCCC(=O)OC	0.000
CC(C)(C=O)CCO	0.578
CC[C@H]1C[C@@H](O)CO1	0.668
CC/C=C\OCOC	1.662
OCCOCC1CC1	1.847
CO/C=C/CCOC	1.944
CC(C)C1COOC1	3.086
C=CCC[C@H](C)OO	3.508

### C10H7F4N (±0.011 eV)

isomer	ΔH relative to the lowest isomer listed (eV)
Fc1ccc(/C=C/C=N/C(F)(F)F)cc1	0.000
Fc1ccc(/C=C/C=N\C(F)(F)F)cc1	0.133
Fc1ccc(/C=C\C=N\C(F)(F)F)cc1	0.142
Fc1ccc(/C=C\C=N/C(F)(F)F)cc1	0.290

### C10H13NO (±0.01 eV)

isomer	ΔH relative to the lowest isomer listed (eV)
C#CC[C@H]1C=CCC[C@@H]1C(N)=O	0.000
C#CC[C@H]1C=CCC[C@H]1C(N)=O	0.094

### C9H19N (±0.02 eV)

isomer	ΔH relative to the lowest isomer listed (eV)
CC[C@H]1CCC[C@@H](CC)N1	0.000
C=C(C)[C@H](CN)CC(C)C	0.677

### C6H10BNO (±0.018 eV)

isomer	ΔH relative to the lowest isomer listed (eV)
CC#CCBNC(C)=O	0.000
C#CCCBNC(C)=O	0.326
CC(=O)CCBCC#N	0.507
CC(=O)CBCCC#N	0.529
NCCBc1ccco1	0.908

### C7H14N2S (±0.009 eV)

isomer	ΔH relative to the lowest isomer listed (eV)
C=C[C@H](S)N/C=C\N(C)C	0.000
C=C[C@H](S)N/C=C/N(C)C	0.014

### C10H12ClN (±0.01 eV)

isomer	ΔH relative to the lowest isomer listed (eV)
CCC/N=C/c1ccc(Cl)cc1	0.000
CCC/N=C\c1ccc(Cl)cc1	0.267